Distorted molecules, calculated positions (bohr) and forces (hartree/bohr, ±0.00018). Atoms in the order of the SMILES, hydrogens last

C=C[C@@H](F)OC(=O)CF

Energy above the relaxed shape: 0.0125 hartree

| atom | x (bohr) | y (bohr) | z (bohr) | Fx (hartree/bohr) | Fy (hartree/bohr) | Fz (hartree/bohr) |
| --- | --- | --- | --- | --- | --- | --- |
| C1 | 3.319 | -0.505 | 4.312 | -0.0134 | 0.0273 | 0.0694 |
| C2 | 3.175 | -0.576 | 1.904 | -0.0137 | 0.0196 | -0.0780 |
| C3 | 1.406 | 1.222 | 0.425 | 0.0324 | -0.0427 | 0.0157 |
| F4 | 2.787 | 2.720 | -1.134 | -0.0019 | 0.0011 | -0.0049 |
| O5 | -0.155 | -0.383 | -1.019 | -0.0057 | 0.0155 | -0.0003 |
| C6 | -2.388 | 0.706 | -1.674 | -0.0066 | 0.0064 | -0.0182 |
| O7 | -3.141 | 2.763 | -1.079 | 0.0082 | -0.0144 | 0.0024 |
| C8 | -3.723 | -1.074 | -3.456 | -0.0137 | -0.0440 | 0.0235 |
| F9 | -6.012 | -0.161 | -4.163 | -0.0040 | 0.0044 | 0.0008 |
| H10 | 2.202 | 0.867 | 5.458 | 0.0081 | -0.0138 | -0.0117 |
| H11 | 4.597 | -1.636 | 5.346 | 0.0101 | -0.0123 | 0.0087 |
| H12 | 4.363 | -1.796 | 0.753 | -0.0043 | 0.0010 | 0.0008 |
| H13 | 0.303 | 2.365 | 1.646 | -0.0100 | 0.0123 | 0.0093 |
| H14 | -4.005 | -3.014 | -2.460 | 0.0037 | 0.0336 | -0.0122 |
| H15 | -2.660 | -1.530 | -5.128 | 0.0108 | 0.0059 | -0.0054 |

C[C@@H](CS)CC=O

Energy above the relaxed shape: 0.2180 hartree

| atom | x (bohr) | y (bohr) | z (bohr) | Fx (hartree/bohr) | Fy (hartree/bohr) | Fz (hartree/bohr) |
| --- | --- | --- | --- | --- | --- | --- |
| C1 | 1.043 | -2.805 | -1.745 | -0.0561 | -0.0346 | -0.0365 |
| C2 | 0.102 | -0.420 | -1.087 | -0.1635 | 0.1005 | 0.0078 |
| C3 | -2.480 | -0.721 | 0.976 | 0.1462 | -0.0401 | 0.0184 |
| S4 | -1.541 | -2.116 | 4.048 | -0.0757 | 0.1923 | 0.0556 |
| C5 | 1.817 | 1.664 | -0.366 | -0.1740 | -0.0033 | 0.1679 |
| C6 | 0.868 | 4.483 | -0.014 | 0.3393 | -0.1243 | 0.0433 |
| O7 | -1.023 | 5.137 | -0.133 | -0.3446 | 0.1124 | -0.0329 |
| H8 | -0.563 | -3.947 | -2.546 | 0.0107 | 0.0051 | 0.0152 |
| H9 | 1.507 | -3.530 | 0.023 | 0.0412 | -0.0316 | 0.0157 |
| H10 | 1.983 | -2.395 | -3.417 | 0.0547 | -0.0153 | -0.0196 |
| H11 | -1.438 | 0.505 | -2.403 | 0.0377 | -0.0202 | -0.0035 |
| H12 | -3.844 | -1.667 | 0.123 | -0.0590 | -0.0475 | -0.0390 |
| H13 | -2.959 | 1.030 | 1.361 | -0.0277 | 0.0862 | 0.0220 |
| H14 | -0.831 | -3.999 | 3.408 | 0.0672 | -0.1846 | -0.0675 |
| H15 | 3.371 | 1.676 | -1.046 | 0.2004 | -0.0024 | -0.0956 |
| H16 | 2.170 | 0.994 | 1.807 | 0.0031 | 0.0257 | -0.0377 |
| H17 | 2.400 | 5.834 | 0.805 | -0.0001 | -0.0181 | -0.0138 |